Bonds broken and formed (computed, isolated molecules, 298.15 K, bond dissociation enthalpies in kJ/mol, from a machine-learned potential, ±1.9 kJ/mol)

C=CCC(S)=NO + C (methane) → CS (methanethiol) + C=CCC=NO
Broken: S-C in C=CCC(S)=NO 354.5, C-H in C (methane) 438.0
Formed: S-C in CS (methanethiol) 311.1, C-H in C=CCC=NO 437.9
ΔH = 792.5 - 749.0 = 43.5 kJ/mol